Conformers, computed (isolated molecules, atoms numbered as in the SMILES, hydrogens last, machine-learned potential, ±0.1 kcal/mol)

ClC[C@H]1CC[C@@H](c2ccco2)C1:

| conformer | shape | energy above the lowest (kcal/mol) |
| --- | --- | --- |
| 1 | Cl1-C2-C3-C4 66°; C5-C6-C7-C8 -123° | 0.00 |
| 2 | Cl1-C2-C3-C4 179°; C5-C6-C7-C8 -122° | 0.03 |
| 3 | Cl1-C2-C3-C4 65°; C5-C6-C7-C8 -123° | 0.08 |
| 4 | Cl1-C2-C3-C4 178°; C5-C6-C7-C8 3° | 0.25 |
| 5 | Cl1-C2-C3-C4 178°; C5-C6-C7-C8 117° | 0.28 |

Clc1ccc([C@H]2CC[C@H](C3CC3)C2)cc1:

| conformer | shape | energy above the lowest (kcal/mol) |
| --- | --- | --- |
| 1 | C4-C5-C6-C7 -67°; C8-C9-C10-C11 157° | 0.00 |
| 2 | C4-C5-C6-C7 -63°; C8-C9-C10-C11 156° | 0.02 |
| 3 | C4-C5-C6-C7 -57°; C8-C9-C10-C11 85° | 0.23 |
| 4 | C4-C5-C6-C7 -57°; C8-C9-C10-C11 -86° | 0.78 |
| 5 | C4-C5-C6-C7 113°; C8-C9-C10-C11 29° | 1.03 |

Clc1ccc([C@H]2CC[C@@H](C3CC3)C2)cc1:

| conformer | shape | energy above the lowest (kcal/mol) |
| --- | --- | --- |
| 1 | C4-C5-C6-C7 -59°; C8-C9-C10-C11 -158° | 0.00 |
| 2 | C4-C5-C6-C7 -53°; C8-C9-C10-C11 -86° | 0.08 |

Clc1ccc([C@H]2CC[C@H](C3CCC3)C2)cc1:

| conformer | shape | energy above the lowest (kcal/mol) |
| --- | --- | --- |
| 1 | C4-C5-C6-C7 -67°; C8-C9-C10-C11 174° | 0.00 |
| 2 | C4-C5-C6-C7 -57°; C8-C9-C10-C11 172° | 0.02 |
| 3 | C4-C5-C6-C7 164°; C8-C9-C10-C11 69° | 0.47 |
| 4 | C4-C5-C6-C7 120°; C8-C9-C10-C11 -66° | 0.56 |
| 5 | C4-C5-C6-C7 121°; C8-C9-C10-C11 169° | 0.75 |

Clc1ccc([C@H]2CC[C@H](Cl)C2)cc1:

| conformer | shape | energy above the lowest (kcal/mol) |
| --- | --- | --- |
| 1 | C4-C5-C6-C7 -50° | 0.00 |
| 2 | C4-C5-C6-C7 -136° | 0.90 |
| 3 | C4-C5-C6-C7 -169° | 1.84 |

Clc1ccc([C@H]2CC[C@@H](Cl)C2)cc1:

| conformer | shape | energy above the lowest (kcal/mol) |
| --- | --- | --- |
| 1 | C4-C5-C6-C7 -64° | 0.00 |
| 2 | C4-C5-C6-C7 -53° | 1.17 |
| 3 | C4-C5-C6-C7 -132° | 1.82 |